Calculated enthalpies of isomers (isolated molecules, 298.15 K)

C10H16O2SSi (±3 kJ/mol)

isomer,relative enthalpy (kJ/mol)
C[Si](C)(C)[C@H](Cc1cccs1)C(=O)O,0
C[Si](C)(C)CC(=O)[C@H](O)c1cccs1,68
C[Si](C)(C)c1ccc(S(C)(=O)=O)cc1,81

C13H14O4 (±3 kJ/mol)

isomer,relative enthalpy (kJ/mol)
CC(=O)O[C@H]1C[C@H](Cc2ccccc2)OC1=O,0
COC(=O)[C@H]1C[C@H](Cc2ccccc2)OC1=O,7
O=C(O)CC(=O)CCC(=O)Cc1ccccc1,7
COc1ccc(CC(=O)/C=C/CC(=O)O)cc1,107

C8H13NO2 (±0.9 kJ/mol)

isomer,relative enthalpy (kJ/mol)
C/N=C(/CCC(=O)O)C1CC1,0
C/N=C(\CCC(=O)O)C1CC1,6

C12H18N4OS (±1.2 kJ/mol)

isomer,relative enthalpy (kJ/mol)
CN(C)[C@H]1[C@H]2CN[C@H]2C[C@@H]1C(=O)Cc1ncns1,0
CN(C)[C@H]1[C@H]2CN[C@H]2C[C@H]1C(=O)Cc1ncns1,9
CN(C)[C@H]1[C@@H]2CN[C@H]2C[C@H]1C(=O)Cc1ncns1,96
CN(C)[C@H]1[C@H]2CN[C@@H]2C[C@@H]1C(=O)Cc1ncns1,101

C8H8O2 (±0.8 kJ/mol)

isomer,relative enthalpy (kJ/mol)
C#C/C=C/C(=C)CC(=O)O,0
C#C/C=C\C(=C)CC(=O)O,3

C7H9F3O2 (±0.9 kJ/mol)

isomer,relative enthalpy (kJ/mol)
O=C1[C@H](CO)CC[C@H]1C(F)(F)F,0
O=C1[C@H](CO)CC[C@@H]1C(F)(F)F,2

C5H5NO2 (±0.8 kJ/mol)

isomer,relative enthalpy (kJ/mol)
N#CCC(=O)/C=C\O,0
N#CCC(=O)/C=C/O,32

C8H12F3NOS (±1 kJ/mol)

isomer,relative enthalpy (kJ/mol)
FC(F)(F)O[C@H]1C[C@@H]2SCC[C@@H]2CN1,0
FC(F)(F)O[C@H]1C[C@@H]2SCC[C@H]2CN1,2
FC(F)(F)O[C@H]1C[C@H]2SCC[C@H]2CN1,9
FC(F)(F)O[C@H]1C[C@H]2SCC[C@@H]2CN1,18